Proton affinity by substituent (calculated, gas phase, 298.15 K, machine-learned potential, ±0.02 eV)

substituent,molecule,product,proton affinity (eV)
nitro,CC(C)(C)c1ncc([N+](=O)[O-])cn1,CC(C)(C)c1ncc([N+](=O)[O-])c[nH+]1,9.077
carbamoyl,CC(C)(C)c1ncc(C(N)=O)cn1,CC(C)(C)c1ncc(C(N)=O)c[nH+]1,9.563
methyl,Cc1cnc(C(C)(C)C)nc1,Cc1cnc(C(C)(C)C)[nH+]c1,9.775
cyclopropyl,CC(C)(C)c1ncc(C2CC2)cn1,CC(C)(C)c1ncc(C2CC2)c[nH+]1,9.849
benzyl,CC(C)(C)c1ncc(Cc2ccccc2)cn1,CC(C)(C)c1ncc(Cc2ccccc2)c[nH+]1,9.891